# Vibrations of C[C@@H]1CC[C@H]1C(=O)NC1CC1, C9H15NO (calculated, gas phase, harmonic)

Harmonic vibrations (cm^-1): 13, 52, 69, 99, 151, 175, 233, 246, 295, 335, 377, 411, 438, 476, 595, 709, 745, 767, 816, 826, 838, 874, 906, 928, 946, 958, 978, 1016, 1049, 1060, 1072, 1075, 1126, 1137, 1143, 1167, 1192, 1199, 1221, 1230, 1247, 1264, 1266, 1274, 1292, 1374, 1399, 1412, 1421, 1468, 1488, 1501, 1502, 1508, 1514, 1531, 1747, 3024, 3044, 3052, 3067, 3075, 3100, 3104, 3118, 3140, 3151, 3159, 3164, 3241, 3258, 3645
Zero-point energy: 143.7 kcal/mol
Entropy at 298.15 K (vibrations below 60 cm^-1 counted as 60): 445.9 J/(mol K)
Rotational constants (GHz): 2.350, 0.574, 0.522